Computed conformers of FC(F)(F)O/C=C\C=N\C1CCC1 (gas phase, atoms numbered as in the SMILES, hydrogens last, ±0.4 kJ/mol)

| conformer | shape | ΔE (kJ/mol) |
| --- | --- | --- |
| 1 | F1-C2-O5-C6 -61°; C2-O5-C6-C7 180°; C6-C7-C8-N9 -180°; C8-N9-C10-C11 -128° | 0.00 |
| 2 | F1-C2-O5-C6 -61°; C2-O5-C6-C7 171°; C6-C7-C8-N9 180°; C8-N9-C10-C11 -130° | 0.08 |
| 3 | F1-C2-O5-C6 -180°; C2-O5-C6-C7 -172°; C6-C7-C8-N9 180°; C8-N9-C10-C11 133° | 2.98 |
| 4 | F1-C2-O5-C6 -60°; C2-O5-C6-C7 -179°; C6-C7-C8-N9 180°; C8-N9-C10-C11 -53° | 12.00 |
| 5 | F1-C2-O5-C6 59°; C2-O5-C6-C7 173°; C6-C7-C8-N9 5°; C8-N9-C10-C11 -130° | 17.26 |